Distorted molecules: calculated positions (Å) and forces (eV/Å, ±0.009); atoms in the order of the SMILES, hydrogens last

C=C(CO/C=C\C(C)C)[S@](C)=O:

Energy above the relaxed shape: 9.36 eV

{"atoms": ["C", "C", "C", "O", "C", "C", "C", "C", "C", "S", "C", "O", "H", "H", "H", "H", "H", "H", "H", "H", "H", "H", "H", "H", "H", "H", "H", "H"],
 "positions": [[-1.62, -2.46, 2.11], [-1.95, -1.76, 1.1], [-2.23, -0.32, 1.03], [-1.37, 0.63, 0.74], [-0.05, 0.67, 1.21], [1.23, 1.11, 0.81], [1.28, 1.59, -0.76], [1.56, 3.16, -0.72], [2.48, 0.93, -1.56], [-1.97, -2.61, -0.6], [-0.66, -1.93, -1.33], [-3.22, -1.94, -1.15], [-1.36, -3.53, 1.97], [-1.41, -2.05, 2.96], [-3.1, -0.3, 0.38], [-2.43, 0.09, 2.3], [-0.06, 0.01, 2.24], [2.04, 1.13, 1.31], [0.22, 1.22, -1.19], [1.75, 3.46, -1.54], [2.66, 3.16, -0.09], [0.81, 3.53, -0.1], [2.24, -0.21, -1.49], [3.15, 1.06, -0.89], [2.34, 1.14, -2.37], [0.28, -2.0, -0.94], [-0.73, -0.78, -1.06], [-0.32, -2.31, -2.3]],
 "forces": [[0.51, -5.21, -2.9], [1.55, 0.52, -4.07], [-2.95, -0.33, 6.0], [5.29, 3.48, -4.12], [1.62, -2.97, 4.32], [-10.01, -0.2, -7.76], [-1.25, -0.34, 1.34], [1.94, -7.45, 10.63], [-5.39, -8.13, 15.05], [-4.6, -0.88, 2.47], [1.49, 4.62, -1.35], [1.38, -0.76, -0.22], [-0.38, 0.75, 0.27], [0.77, 2.41, 5.51], [-0.3, 0.99, 0.12], [-0.68, -1.89, -3.03], [0.14, 1.99, -2.01], [5.28, -0.24, 4.07], [2.31, 1.4, 0.7], [1.69, 4.43, -10.05], [-3.02, 0.46, -1.52], [-1.27, 1.64, 0.79], [0.57, 1.71, -0.3], [5.62, 1.28, 2.6], [-1.05, 5.02, -16.7], [2.49, -1.28, 2.67], [-0.23, -1.64, -2.0], [-1.52, 0.62, -0.52]]}

C[Si](C)(C)[C@H]1C=CC=CC1=O:

Energy above the relaxed shape: 0.39 eV

{"atoms": ["C", "Si", "C", "C", "C", "C", "C", "C", "C", "C", "O", "H", "H", "H", "H", "H", "H", "H", "H", "H", "H", "H", "H", "H", "H"],
 "positions": [[1.55, 0.98, 0.61], [0.01, 1.01, -0.52], [0.56, 1.01, -2.3], [-1.07, 2.44, -0.13], [-0.97, -0.6, -0.2], [-0.19, -1.78, -0.74], [0.45, -2.58, 0.05], [0.41, -2.45, 1.48], [-0.45, -1.55, 2.06], [-1.28, -0.68, 1.29], [-2.18, 0.07, 1.74], [2.1, 0.08, 0.5], [1.26, 1.09, 1.66], [2.2, 1.81, 0.35], [1.06, 1.98, -2.55], [-0.34, 0.9, -2.96], [1.24, 0.24, -2.54], [-1.49, 2.33, 0.93], [-1.9, 2.5, -0.82], [-0.52, 3.37, -0.19], [-1.87, -0.42, -0.78], [-0.12, -1.86, -1.82], [1.09, -3.37, -0.33], [0.92, -3.12, 2.14], [-0.6, -1.48, 3.14]],
 "forces": [[-1.42, 1.05, -0.07], [1.31, -0.47, 0.63], [-1.25, 1.48, -0.43], [-0.8, 0.02, 1.6], [0.4, -0.94, 0.32], [-1.67, 2.69, -1.34], [2.27, -2.28, 1.15], [-1.84, 1.22, 0.96], [0.66, -0.67, 0.69], [-1.39, 1.76, -1.33], [1.2, -1.18, -0.02], [0.62, -1.06, -0.12], [0.08, -0.04, -0.2], [0.16, 0.17, -0.02], [-0.49, -0.68, 0.14], [0.76, 0.2, 0.37], [0.79, -0.97, -0.2], [0.54, 0.12, -1.55], [-0.23, 0.01, -0.05], [0.17, 0.23, 0.0], [-0.41, -0.02, -0.04], [-0.02, -0.15, -0.07], [-0.16, 0.01, -0.15], [0.5, -0.33, -0.02], [0.21, -0.16, -0.25]]}

C=C[C@H](N/C=C/S)c1ccc([N+](=O)[O-])cc1:

Energy above the relaxed shape: 2.46 eV

{"atoms": ["C", "C", "C", "N", "C", "C", "S", "C", "C", "C", "C", "N", "O", "O", "C", "C", "H", "H", "H", "H", "H", "H", "H", "H", "H", "H", "H", "H"],
 "positions": [[1.88, -1.53, 1.84], [0.57, -1.33, 1.46], [0.21, -0.94, 0.08], [1.25, -0.8, -0.92], [1.71, -1.83, -1.56], [1.45, -3.15, -1.18], [2.04, -4.47, -2.28], [-0.59, 0.44, 0.09], [-1.74, 0.59, -0.52], [-2.43, 1.82, -0.54], [-1.87, 2.92, 0.23], [-2.58, 4.22, 0.24], [-3.71, 4.25, -0.31], [-2.15, 5.1, 0.81], [-0.65, 2.82, 0.85], [-0.1, 1.5, 0.88], [2.07, -1.85, 2.81], [2.64, -1.29, 1.07], [-0.2, -1.41, 2.17], [-0.53, -1.67, -0.33], [1.25, 0.06, -1.42], [2.32, -1.62, -2.34], [1.03, -3.43, -0.38], [3.06, -4.99, -1.52], [-2.15, -0.1, -1.1], [-3.28, 2.07, -1.04], [-0.32, 3.56, 1.55], [0.88, 1.39, 1.43]],
 "forces": [[-2.52, 1.42, -3.33], [3.77, -0.31, 0.07], [-2.35, 1.45, -1.17], [-1.38, 3.33, 2.57], [-0.64, -6.18, 1.19], [4.52, 3.08, -7.51], [0.16, 0.42, 0.84], [3.77, -0.76, 3.02], [-2.49, 4.23, -0.57], [3.99, 1.47, 3.42], [-0.86, -1.53, -2.11], [-4.97, -5.4, -3.83], [1.27, -0.53, 0.17], [3.61, 5.64, 3.77], [-0.39, -2.9, 0.73], [2.07, 1.38, 0.12], [0.84, -0.49, 1.75], [-0.35, -0.61, 1.06], [-0.94, -0.29, 0.53], [0.48, 0.22, 0.39], [0.04, 0.31, 0.1], [1.53, 0.3, -2.35], [-3.4, -1.88, 6.0], [-0.55, 0.38, -0.3], [-1.52, -3.32, -2.27], [-2.66, 0.08, -1.62], [0.48, 0.63, 0.03], [-1.48, -0.13, -0.7]]}